A relaxed molecule: computed positions (Å); atoms in the order of the SMILES, hydrogens last

C=CCCC(C)=N

atom x y z
C1 1.203 1.411 2.254
C2 1.846 0.532 1.485
C3 1.281 -0.212 0.314
C4 -0.174 0.088 0.016
C5 -0.736 -0.674 -1.153
C6 -2.182 -0.401 -1.464
N7 0.007 -1.485 -1.799
H8 0.168 1.675 2.088
H9 1.705 1.894 3.080
H10 2.885 0.316 1.711
H11 1.883 0.000 -0.572
H12 1.401 -1.284 0.477
H13 -0.795 -0.131 0.890
H14 -0.313 1.157 -0.178
H15 -2.806 -0.648 -0.603
H16 -2.333 0.659 -1.672
H17 -2.519 -0.980 -2.320
H18 -0.522 -1.918 -2.555

Bonds of each atom but hydrogen, with their lengths:
C1: C2 1.333, H8 1.081, H9 1.081
C2: C1 1.333, C3 1.498, H10 1.085
C3: C2 1.498, C4 1.515, H11 1.092, H12 1.091
C4: C3 1.515, C5 1.504, H13 1.094, H14 1.095
C5: C4 1.504, C6 1.504, N7 1.276
C6: C5 1.504, H15 1.092, H16 1.091, H17 1.087
N7: C5 1.276, H18 1.019